**Geometry and vibrations, calculated (isolated molecules, Å, at the energy minimum)**

**CNc1ccc(F)cc1N, C7H9FN2**

19
CNc1ccc(F)cc1N
H -2.14 1.13 -1.84
H -1.89 -0.50 2.58
N -0.11 0.78 -1.48
H 1.80 -0.73 -1.79
C 1.15 -1.28 1.29
H 2.84 -1.27 -0.63
C -1.07 -0.52 1.88
C 0.08 -1.22 2.17
C -1.20 1.69 -1.76
N 2.12 -0.60 -0.85
F 0.18 -1.87 3.34
C 1.06 -0.61 0.08
H -2.04 0.72 0.43
H 2.02 -1.85 1.55
C -0.09 0.14 -0.24
C -1.15 0.16 0.66
H -1.02 2.17 -2.72
H -1.33 2.46 -1.00
H 0.79 1.19 -1.68

Frequencies (harmonic, cm-1): 91, 162, 214, 229, 261, 311, 343, 375, 392, 456, 474, 513, 591, 602, 663, 721, 748, 774, 804, 831, 863, 925, 988, 1080, 1101, 1142, 1156, 1178, 1193, 1265, 1312, 1320, 1378, 1464, 1472, 1499, 1506, 1532, 1562, 1644, 1660, 1679, 2996, 3088, 3136, 3196, 3208, 3225, 3520, 3542, 3633
Zero-point energy: 407 kJ/mol
Entropy at 298.15 K (vibrations below 60 cm^-1 counted as 60): 385.7 J/(mol K)
Rotational constants (GHz): 2.488, 0.945, 0.690

**CNc1ccc(NC(=O)[C@]2(C#N)CCCCN2)cc1, C14H18N4O**

37
CNc1ccc(NC(=O)[C@]2(C#N)CCCCN2)cc1
H 5.95 0.24 -0.92
H 7.32 -0.16 0.86
H 4.01 0.73 -2.14
C 2.07 0.29 -1.36
H -2.83 1.91 -1.35
H -4.63 2.25 0.39
C 3.38 -0.26 1.03
C -4.33 1.24 0.09
H 3.87 -0.48 1.97
C -3.92 -1.09 0.85
H 6.03 0.21 2.00
C -2.91 1.28 -0.46
H -5.02 0.92 -0.70
C -2.41 -0.13 -0.82
C -0.93 0.02 -1.25
H 1.57 0.50 -2.29
C 4.13 0.14 -0.08
C 3.45 0.41 -1.27
H -2.23 1.67 0.29
C 2.00 -0.37 0.94
C -3.18 -0.65 -1.98
H 6.05 -1.35 1.18
C 1.33 -0.10 -0.25
H -5.43 0.21 1.64
N -2.54 -1.01 0.34
H 1.44 -0.68 1.82
N -0.07 -0.24 -0.25
H -3.78 0.65 2.09
H -0.51 -0.52 0.61
N 5.51 0.32 -0.02
H -2.24 -1.94 0.07
O -0.66 0.39 -2.38
C -4.41 0.28 1.27
H -3.90 -1.77 1.70
N -3.86 -1.10 -2.79
H -4.60 -1.51 0.10
C 6.26 -0.29 1.06

Frequencies (harmonic, cm-1): 23, 32, 59, 69, 96, 110, 142, 149, 159, 197, 220, 228, 253, 274, 319, 342, 373, 388, 410, 418, 432, 448, 459, 497, 529, 538, 588, 605, 646, 676, 693, 723, 746, 771, 816, 828, 830, 846, 860, 865, 895, 933, 936, 952, 981, 982, 1020, 1030, 1076, 1084, 1098, 1119, 1134, 1154, 1157, 1169, 1181, 1203, 1221, 1251, 1254, 1269, 1306, 1310, 1320, 1345, 1350, 1366, 1382, 1396, 1403, 1435, 1468, 1482, 1492, 1496, 1497, 1502, 1513, 1519, 1535, 1559, 1582, 1642, 1675, 1754, 2279, 2991, 2996, 3038, 3041, 3048, 3081, 3094, 3096, 3100, 3117, 3138, 3166, 3172, 3210, 3247, 3498, 3554, 3615
Zero-point energy: 817 kJ/mol
Entropy at 298.15 K (vibrations below 60 cm^-1 counted as 60): 562.8 J/(mol K)
Rotational constants (GHz): 1.020, 0.156, 0.145

**CNc1ccc(NN)cc1Cn1ncnn1, C9H13N7**

29
CNc1ccc(NN)cc1Cn1ncnn1
H 1.24 -2.20 -1.31
C 0.83 -0.65 -3.23
H 0.48 -1.66 -3.41
N -0.04 -1.87 3.07
H 0.05 1.01 -2.29
H 1.19 -3.04 0.97
C -1.52 1.41 -0.26
H -0.22 -3.82 2.63
N -0.69 2.62 -0.31
C -0.72 0.19 0.08
H -0.85 -1.54 3.58
N -0.02 2.98 -1.39
C -0.05 -1.46 1.73
N -0.01 0.00 -2.24
H 0.75 -0.09 -4.16
C 0.68 -1.65 -0.57
C -0.73 -0.29 1.37
H -1.99 1.32 -1.24
H 1.88 -0.69 -2.93
H 1.16 -3.40 3.40
C 0.01 -0.48 -0.93
H 0.78 5.10 0.80
C 0.38 4.28 0.23
N -0.48 3.40 0.74
H -2.28 1.60 0.49
C 0.65 -2.13 0.74
N 0.67 4.04 -1.06
N 0.16 -3.23 3.37
H -1.29 0.25 2.13

Frequencies (harmonic, cm-1): 35, 45, 78, 86, 96, 163, 180, 206, 213, 256, 280, 314, 340, 377, 390, 414, 450, 512, 540, 581, 629, 630, 694, 703, 717, 726, 793, 806, 814, 832, 888, 894, 925, 941, 952, 988, 1023, 1051, 1082, 1123, 1155, 1156, 1169, 1175, 1193, 1207, 1227, 1282, 1308, 1317, 1324, 1334, 1351, 1375, 1380, 1398, 1442, 1466, 1480, 1490, 1501, 1508, 1530, 1538, 1576, 1642, 1678, 1692, 2995, 3081, 3089, 3138, 3156, 3159, 3193, 3214, 3296, 3443, 3540, 3564, 3586
Zero-point energy: 623 kJ/mol
Entropy at 298.15 K (vibrations below 60 cm^-1 counted as 60): 500.3 J/(mol K)
Rotational constants (GHz): 0.824, 0.342, 0.263

**CNc1ccc(NO)cc1C(=O)N[C@H]1CCC[C@@H]1OC(F)(F)F, C14H18F3N3O3**

41
CNc1ccc(NO)cc1C(=O)N[C@H]1CCC[C@@H]1OC(F)(F)F
H 4.70 1.45 1.83
H -2.36 -3.94 -2.08
H -2.50 -2.19 -1.91
C 0.93 2.90 3.00
H 2.18 0.71 0.79
C -1.80 -3.02 -1.91
H 1.25 3.66 3.70
F 2.88 -0.75 -4.25
H -3.07 3.37 2.01
C -3.21 2.33 2.33
C 0.14 -1.73 -2.33
N 0.54 -1.12 0.05
H 1.38 -1.14 0.59
C -0.35 -0.12 0.27
H 1.15 -2.85 -0.84
C -0.89 1.68 1.93
H -1.58 -2.61 0.22
C 0.08 0.94 1.22
H -1.13 3.24 3.40
N 3.25 2.45 2.52
N -2.23 1.43 1.79
H -0.72 -4.05 -0.33
C -0.42 2.66 2.83
C 1.88 2.19 2.27
C -1.01 -3.03 -0.60
H -1.14 -2.46 -3.94
O -1.44 -0.11 -0.30
C 1.65 -0.66 -3.77
C -0.74 -2.78 -2.99
H -2.46 0.96 0.93
C 1.44 1.22 1.39
C 0.27 -2.20 -0.88
H -4.20 2.01 2.00
O 4.05 2.03 1.42
F 0.79 -0.72 -4.80
O 1.47 -1.64 -2.89
H -0.14 -3.68 -3.15
H 3.40 3.45 2.58
H -3.20 2.31 3.42
F 1.50 0.56 -3.23
H -0.33 -0.75 -2.36

Frequencies (harmonic, cm-1): 13, 16, 26, 42, 51, 70, 88, 95, 110, 136, 141, 160, 163, 216, 230, 236, 244, 259, 306, 331, 341, 375, 391, 394, 412, 426, 446, 461, 492, 502, 519, 536, 584, 588, 594, 634, 656, 673, 683, 689, 716, 773, 797, 803, 822, 844, 862, 876, 892, 912, 936, 949, 953, 966, 1002, 1035, 1052, 1066, 1080, 1101, 1126, 1135, 1146, 1156, 1172, 1188, 1196, 1203, 1210, 1249, 1259, 1262, 1277, 1292, 1302, 1319, 1326, 1337, 1344, 1349, 1353, 1361, 1387, 1405, 1435, 1438, 1472, 1475, 1490, 1499, 1499, 1509, 1516, 1530, 1561, 1568, 1638, 1664, 1702, 2996, 3046, 3062, 3066, 3067, 3083, 3113, 3119, 3130, 3138, 3139, 3171, 3210, 3214, 3502, 3568, 3674, 3830
Zero-point energy: 857 kJ/mol
Entropy at 298.15 K (vibrations below 60 cm^-1 counted as 60): 648.5 J/(mol K)
Rotational constants (GHz): 0.331, 0.159, 0.123

**CNc1ccc(NO)cn1, C6H9N3O**

19
CNc1ccc(NO)cn1
N 2.54 1.78 -0.65
N 0.30 -1.09 -1.15
H -3.16 -0.88 0.64
H 0.72 1.83 1.33
C -0.39 0.07 0.83
C 1.45 0.90 -0.46
H 1.86 -0.28 -2.20
H 2.89 1.68 -1.59
H -2.33 -1.75 1.94
H -3.27 -2.65 0.75
H -1.07 0.15 1.67
C 1.24 -0.16 -1.32
C 0.60 1.01 0.64
N -1.44 -1.98 0.06
O 2.08 3.14 -0.58
C -2.61 -1.79 0.89
H -1.56 -2.52 -0.78
C -0.51 -0.98 -0.09
H 2.66 3.53 0.07

Frequencies (harmonic, cm-1): 31, 78, 131, 193, 206, 256, 320, 383, 390, 424, 450, 506, 574, 602, 656, 754, 774, 832, 847, 907, 934, 968, 1025, 1042, 1092, 1146, 1158, 1188, 1265, 1295, 1317, 1344, 1376, 1413, 1468, 1471, 1500, 1506, 1531, 1564, 1636, 1663, 3003, 3079, 3141, 3146, 3202, 3218, 3498, 3628, 3832
Zero-point energy: 407 kJ/mol
Entropy at 298.15 K (vibrations below 60 cm^-1 counted as 60): 403.1 J/(mol K)
Rotational constants (GHz): 4.027, 0.709, 0.620